Computed conformers (gas phase, atoms numbered as in the SMILES, hydrogens last, ±0.4 kJ/mol)

C[Si](C)(C)[C@H]1[C@@H](NO)[C@@H](B(O)O)OCN[C@H]1C#N:

| conformer | shape | energy above the lowest (kJ/mol) |
| --- | --- | --- |
| 1 | C1-Si2-C5-C6 -82°; C5-C6-N7-O8 178°; C6-N7-O8-H31 115°; C6-C9-B10-O11 129°; C9-B10-O11-H33 -9°; hydrogen bond O11-H···O13 2.21 Å | 0.00 |
| 2 | C1-Si2-C5-C6 -82°; C5-C6-N7-O8 -180°; C6-N7-O8-H31 -125°; C6-C9-B10-O11 130°; C9-B10-O11-H33 -4°; hydrogen bond O11-H···O13 2.15 Å | 23.10 |
| 3 | C1-Si2-C5-C6 -82°; C5-C6-N7-O8 -179°; C6-N7-O8-H31 115°; C6-C9-B10-O11 -57°; C9-B10-O11-H33 -177° | 30.17 |
| 4 | C1-Si2-C5-C6 42°; C5-C6-N7-O8 -56°; C6-N7-O8-H31 -121°; C6-C9-B10-O11 -52°; C9-B10-O11-H33 -179° | 44.99 |
| 5 | C1-Si2-C5-C6 -80°; C5-C6-N7-O8 169°; C6-N7-O8-H31 -110°; C6-C9-B10-O11 136°; C9-B10-O11-H33 177° | 48.15 |

C[Si](C)(C)[C@H]1[C@H](CN)[C@H]([C@@H](N)OC2CC2)C[C@]1(CN)C(F)(F)F:

| conformer | shape | energy above the lowest (kJ/mol) |
| --- | --- | --- |
| 1 | C1-Si2-C5-C6 -59°; C5-C6-C7-N8 -60°; C6-C7-N8-H37 56°; C6-C9-C10-N11 61°; C9-C10-N11-H41 177° | 0.00 |
| 2 | C1-Si2-C5-C6 -62°; C5-C6-C7-N8 59°; C6-C7-N8-H37 -173°; C6-C9-C10-N11 56°; C9-C10-N11-H41 175° | 1.23 |
| 3 | C1-Si2-C5-C6 81°; C5-C6-C7-N8 180°; C6-C7-N8-H37 68°; C6-C9-C10-N11 84°; C9-C10-N11-H41 -174°; hydrogen bond N8-H···N11 2.28 Å | 1.28 |
| 4 | C1-Si2-C5-C6 176°; C5-C6-C7-N8 161°; C6-C7-N8-H37 33°; C6-C9-C10-N11 65°; C9-C10-N11-H41 58°; hydrogen bond N8-H···N11 2.15 Å | 1.97 |
| 5 | C1-Si2-C5-C6 57°; C5-C6-C7-N8 -59°; C6-C7-N8-H37 58°; C6-C9-C10-N11 62°; C9-C10-N11-H41 60° | 4.57 |

C[Si](C)(C)[C@H]1[C@H](CN)[C@H]([C@@H](N)OC2CC2)C[C@@]1(CN)C(F)(F)F:

| conformer | shape | energy above the lowest (kJ/mol) |
| --- | --- | --- |
| 1 | C1-Si2-C5-C6 -40°; C5-C6-C7-N8 180°; C6-C7-N8-H37 -176°; C6-C9-C10-N11 176°; C9-C10-N11-H41 63° | 0.00 |
| 2 | C1-Si2-C5-C6 -65°; C5-C6-C7-N8 161°; C6-C7-N8-H37 -72°; C6-C9-C10-N11 68°; C9-C10-N11-H41 44°; hydrogen bond N11-H···N8 2.20 Å | 1.36 |
| 3 | C1-Si2-C5-C6 168°; C5-C6-C7-N8 170°; C6-C7-N8-H37 6°; C6-C9-C10-N11 -66°; C9-C10-N11-H41 -168°; hydrogen bond N8-H···O12 2.16 Å; hydrogen bond N11-H···N8 2.10 Å | 1.50 |
| 4 | C1-Si2-C5-C6 -64°; C5-C6-C7-N8 -50°; C6-C7-N8-H37 -81°; C6-C9-C10-N11 160°; C9-C10-N11-H41 179°; hydrogen bond N8-H···O12 2.10 Å | 3.17 |
| 5 | C1-Si2-C5-C6 -64°; C5-C6-C7-N8 158°; C6-C7-N8-H37 176°; C6-C9-C10-N11 -69°; C9-C10-N11-H41 -169°; hydrogen bond N8-H···O12 2.06 Å | 7.29 |

C[Si](C)(C)[C@H]1[C@H](CN)[C@@H]([C@H](N)OC2CC2)C[C@@]1(CN)C(F)(F)F:

| conformer | shape | energy above the lowest (kJ/mol) |
| --- | --- | --- |
| 1 | C1-Si2-C5-C6 56°; C5-C6-C7-N8 170°; C6-C7-N8-H37 46°; C6-C9-C10-N11 46°; C9-C10-N11-H41 165°; hydrogen bond N8-H···O12 2.11 Å | 0.00 |
| 2 | C1-Si2-C5-C6 -65°; C5-C6-C7-N8 64°; C6-C7-N8-H37 65°; C6-C9-C10-N11 -174°; C9-C10-N11-H41 -66° | 1.28 |
| 3 | C1-Si2-C5-C6 76°; C5-C6-C7-N8 -54°; C6-C7-N8-H37 83°; C6-C9-C10-N11 -59°; C9-C10-N11-H41 -66° | 7.81 |
| 4 | C1-Si2-C5-C6 58°; C5-C6-C7-N8 160°; C6-C7-N8-H37 35°; C6-C9-C10-N11 -71°; C9-C10-N11-H41 177°; hydrogen bond N8-H···N11 2.17 Å | 7.85 |
| 5 | C1-Si2-C5-C6 -155°; C5-C6-C7-N8 -59°; C6-C7-N8-H37 166°; C6-C9-C10-N11 -178°; C9-C10-N11-H41 -62° | 9.86 |

C[Si](C)(C)[C@H]1[C@H](CN)CC[C@H]1S(C)(=O)=O:

| conformer | shape | energy above the lowest (kJ/mol) |
| --- | --- | --- |
| 1 | C1-Si2-C5-C6 172°; C5-C6-C7-N8 -57°; C6-C7-N8-H29 -165°; C10-C11-S12-C13 -66° | 0.00 |
| 2 | C1-Si2-C5-C6 172°; C5-C6-C7-N8 180°; C6-C7-N8-H29 57°; C10-C11-S12-C13 -65° | 2.14 |
| 3 | C1-Si2-C5-C6 169°; C5-C6-C7-N8 179°; C6-C7-N8-H29 58°; C10-C11-S12-C13 -176° | 3.26 |
| 4 | C1-Si2-C5-C6 -61°; C5-C6-C7-N8 67°; C6-C7-N8-H29 -62°; C10-C11-S12-C13 -67° | 3.48 |
| 5 | C1-Si2-C5-C6 55°; C5-C6-C7-N8 -57°; C6-C7-N8-H29 -161°; C10-C11-S12-C13 -176° | 3.95 |

C[Si](C)(C)[C@H]1[C@H](CN)CC[C@@H]1S(C)(=O)=O:

| conformer | shape | energy above the lowest (kJ/mol) |
| --- | --- | --- |
| 1 | C1-Si2-C5-C6 175°; C5-C6-C7-N8 177°; C6-C7-N8-H29 70°; C10-C11-S12-C13 70° | 0.00 |
| 2 | C1-Si2-C5-C6 54°; C5-C6-C7-N8 60°; C6-C7-N8-H29 -173°; C10-C11-S12-C13 176° | 0.58 |
| 3 | C1-Si2-C5-C6 55°; C5-C6-C7-N8 176°; C6-C7-N8-H29 -175°; C10-C11-S12-C13 175° | 0.76 |
| 4 | C1-Si2-C5-C6 -172°; C5-C6-C7-N8 53°; C6-C7-N8-H29 155°; C10-C11-S12-C13 60° | 1.16 |
| 5 | C1-Si2-C5-C6 65°; C5-C6-C7-N8 178°; C6-C7-N8-H29 77°; C10-C11-S12-C13 62° | 3.71 |